# Bond lengths and angles, calculated (isolated molecules, atoms numbered as in the SMILES, hydrogens last)

## C[C@@H](c1ccccc1)[C@@]12CCOC[C@@H]1S2

| bond | length (Å) |
| --- | --- |
| C1-C2 | 1.528 |
| C2-C3 | 1.513 |
| C3:C4 | 1.395 |
| C4:C5 | 1.392 |
| C5:C6 | 1.389 |
| C6:C7 | 1.391 |
| C7:C8 | 1.389 |
| C2-C9 | 1.529 |
| C9-C10 | 1.516 |
| C10-C11 | 1.517 |
| C11-O12 | 1.418 |
| O12-C13 | 1.411 |
| C13-C14 | 1.523 |
| C14-S15 | 1.826 |
| C8:C3 | 1.397 |
| C14-C9 | 1.485 |
| S15-C9 | 1.828 |
| C1-H16 | 1.089 |
| C1-H17 | 1.089 |
| C1-H18 | 1.090 |
| C2-H19 | 1.093 |
| C4-H20 | 1.081 |
| C5-H21 | 1.081 |
| C6-H22 | 1.081 |
| C7-H23 | 1.081 |
| C8-H24 | 1.082 |
| C10-H25 | 1.090 |
| C10-H26 | 1.092 |
| C11-H27 | 1.094 |
| C11-H28 | 1.087 |
| C13-H29 | 1.089 |
| C13-H30 | 1.094 |
| C14-H31 | 1.084 |

| angle | value (degrees) |
| --- | --- |
| C1-C2-C3 | 113.9 |
| C1-C2-C9 | 110.7 |
| C3-C2-C9 | 110.8 |
| C2-C3-C4 | 122.4 |
| C2-C3-C8 | 119.1 |
| C4-C3-C8 | 118.4 |
| C3-C4-C5 | 120.8 |
| C4-C5-C6 | 120.2 |
| C5-C6-C7 | 119.5 |
| C6-C7-C8 | 120.1 |
| C7-C8-C3 | 120.9 |
| C2-C9-C10 | 116.5 |
| C2-C9-C14 | 116.9 |
| C2-C9-S15 | 115.3 |

## C[C@@H](c1ccccc1)[C@@]12CCOC[C@H]1S2

| bond | length (Å) |
| --- | --- |
| C1-C2 | 1.531 |
| C2-C3 | 1.514 |
| C3:C4 | 1.396 |
| C4:C5 | 1.391 |
| C5:C6 | 1.390 |
| C6:C7 | 1.391 |
| C7:C8 | 1.390 |
| C2-C9 | 1.543 |
| C9-C10 | 1.515 |
| C10-C11 | 1.583 |
| C11-O12 | 1.438 |
| O12-C13 | 1.450 |
| C13-C14 | 1.501 |
| C14-S15 | 1.804 |
| C8:C3 | 1.397 |
| C14-C9 | 1.493 |
| S15-C9 | 1.821 |
| C1-H16 | 1.089 |
| C1-H17 | 1.089 |
| C1-H18 | 1.090 |
| C2-H19 | 1.092 |
| C4-H20 | 1.079 |
| C5-H21 | 1.081 |
| C6-H22 | 1.081 |
| C7-H23 | 1.081 |
| C8-H24 | 1.082 |
| C10-H25 | 1.090 |
| C10-H26 | 1.089 |
| C11-H27 | 1.093 |
| C11-H28 | 1.087 |
| C13-H29 | 1.092 |
| C13-H30 | 1.084 |
| C14-H31 | 1.086 |

| angle | value (degrees) |
| --- | --- |
| C1-C2-C3 | 110.9 |
| C1-C2-C9 | 107.5 |
| C3-C2-C9 | 119.4 |
| C2-C3-C4 | 122.9 |
| C2-C3-C8 | 118.8 |
| C4-C3-C8 | 118.2 |
| C3-C4-C5 | 120.8 |
| C4-C5-C6 | 120.4 |
| C5-C6-C7 | 119.4 |
| C6-C7-C8 | 120.0 |
| C7-C8-C3 | 121.2 |
| C2-C9-C10 | 110.1 |
| C2-C9-C14 | 125.1 |
| C2-C9-S15 | 113.7 |

## C[C@@H](c1ccccc1)[C@]12CCOC[C@H]1S2

| bond | length (Å) |
| --- | --- |
| C1-C2 | 1.524 |
| C2-C3 | 1.516 |
| C3:C4 | 1.397 |
| C4:C5 | 1.390 |
| C5:C6 | 1.390 |
| C6:C7 | 1.390 |
| C7:C8 | 1.391 |
| C2-C9 | 1.529 |
| C9-C10 | 1.516 |
| C10-C11 | 1.517 |
| C11-O12 | 1.417 |
| O12-C13 | 1.411 |
| C13-C14 | 1.523 |
| C14-S15 | 1.827 |
| C8:C3 | 1.395 |
| C14-C9 | 1.483 |
| S15-C9 | 1.830 |
| C1-H16 | 1.089 |
| C1-H17 | 1.089 |
| C1-H18 | 1.089 |
| C2-H19 | 1.093 |
| C4-H20 | 1.083 |
| C5-H21 | 1.081 |
| C6-H22 | 1.081 |
| C7-H23 | 1.081 |
| C8-H24 | 1.081 |
| C10-H25 | 1.092 |
| C10-H26 | 1.091 |
| C11-H27 | 1.088 |
| C11-H28 | 1.095 |
| C13-H29 | 1.094 |
| C13-H30 | 1.089 |
| C14-H31 | 1.083 |

| angle | value (degrees) |
| --- | --- |
| C1-C2-C3 | 113.8 |
| C1-C2-C9 | 111.1 |
| C3-C2-C9 | 110.6 |
| C2-C3-C4 | 119.3 |
| C2-C3-C8 | 122.6 |
| C4-C3-C8 | 118.1 |
| C3-C4-C5 | 121.2 |
| C4-C5-C6 | 120.0 |
| C5-C6-C7 | 119.4 |
| C6-C7-C8 | 120.3 |
| C7-C8-C3 | 120.9 |
| C2-C9-C10 | 116.8 |
| C2-C9-C14 | 117.6 |
| C2-C9-S15 | 114.1 |

## NC[C@@]1(CC[C@@]23CC[C@@H]2CN3)CC[C@@H]2Cc3ccccc3C[C@@H]2C1

| bond | length (Å) |
| --- | --- |
| N1-C2 | 1.463 |
| C2-C3 | 1.537 |
| C3-C4 | 1.537 |
| C4-C5 | 1.526 |
| C5-C6 | 1.507 |
| C6-C7 | 1.558 |
| C7-C8 | 1.551 |
| C8-C9 | 1.535 |
| C9-C10 | 1.542 |
| C10-N11 | 1.486 |
| C3-C12 | 1.536 |
| C12-C13 | 1.530 |
| C13-C14 | 1.529 |
| C14-C15 | 1.529 |
| C15-C16 | 1.509 |
| C16:C17 | 1.398 |
| C17:C18 | 1.386 |
| C18:C19 | 1.393 |
| C19:C20 | 1.386 |
| C20:C21 | 1.398 |
| C21-C22 | 1.508 |
| C22-C23 | 1.525 |
| C23-C24 | 1.526 |
| C24-C3 | 1.538 |
| C9-C6 | 1.564 |
| C23-C14 | 1.530 |
| N11-C6 | 1.476 |
| C21:C16 | 1.396 |
| N1-H25 | 1.010 |
| N1-H26 | 1.012 |
| C2-H27 | 1.089 |
| C2-H28 | 1.096 |
| C4-H29 | 1.095 |
| C4-H30 | 1.094 |
| C5-H31 | 1.095 |
| C5-H32 | 1.092 |
| C7-H33 | 1.090 |
| C7-H34 | 1.088 |
| C8-H35 | 1.089 |
| C8-H36 | 1.089 |
| C9-H37 | 1.087 |
| C10-H38 | 1.093 |
| C10-H39 | 1.089 |
| N11-H40 | 1.013 |
| C12-H41 | 1.094 |
| C12-H42 | 1.093 |
| C13-H43 | 1.093 |
| C13-H44 | 1.093 |
| C14-H45 | 1.095 |
| C15-H46 | 1.093 |
| C15-H47 | 1.093 |
| C17-H48 | 1.083 |
| C18-H49 | 1.081 |
| C19-H50 | 1.081 |
| C20-H51 | 1.083 |
| C22-H52 | 1.092 |
| C22-H53 | 1.095 |
| C23-H54 | 1.094 |
| C24-H55 | 1.092 |
| C24-H56 | 1.095 |

| angle | value (degrees) |
| --- | --- |
| N1-C2-C3 | 112.0 |
| C2-C3-C4 | 110.1 |
| C2-C3-C12 | 108.9 |
| C2-C3-C24 | 110.6 |
| C4-C3-C12 | 109.9 |
| C4-C3-C24 | 107.4 |
| C12-C3-C24 | 109.9 |
| C3-C4-C5 | 116.0 |
| C4-C5-C6 | 113.0 |
| C5-C6-C7 | 118.5 |
| C5-C6-C9 | 124.8 |
| C5-C6-N11 | 114.8 |
| C7-C6-C9 | 88.6 |
| C7-C6-N11 | 114.8 |

## NC[C@@]1(CC[C@@]23CC[C@@H]2CN3)CC[C@@H]2Cc3ccccc3C[C@H]2C1

| bond | length (Å) |
| --- | --- |
| N1-C2 | 1.462 |
| C2-C3 | 1.536 |
| C3-C4 | 1.536 |
| C4-C5 | 1.531 |
| C5-C6 | 1.503 |
| C6-C7 | 1.554 |
| C7-C8 | 1.553 |
| C8-C9 | 1.537 |
| C9-C10 | 1.539 |
| C10-N11 | 1.490 |
| C3-C12 | 1.535 |
| C12-C13 | 1.524 |
| C13-C14 | 1.525 |
| C14-C15 | 1.523 |
| C15-C16 | 1.508 |
| C16:C17 | 1.397 |
| C17:C18 | 1.387 |
| C18:C19 | 1.392 |
| C19:C20 | 1.387 |
| C20:C21 | 1.397 |
| C21-C22 | 1.508 |
| C22-C23 | 1.524 |
| C23-C24 | 1.525 |
| C24-C3 | 1.530 |
| C9-C6 | 1.561 |
| C23-C14 | 1.528 |
| N11-C6 | 1.483 |
| C21:C16 | 1.397 |
| N1-H25 | 1.016 |
| N1-H26 | 1.010 |
| C2-H27 | 1.097 |
| C2-H28 | 1.092 |
| C4-H29 | 1.091 |
| C4-H30 | 1.093 |
| C5-H31 | 1.092 |
| C5-H32 | 1.094 |
| C7-H33 | 1.090 |
| C7-H34 | 1.089 |
| C8-H35 | 1.088 |
| C8-H36 | 1.089 |
| C9-H37 | 1.087 |
| C10-H38 | 1.089 |
| C10-H39 | 1.093 |
| N11-H40 | 1.013 |
| C12-H41 | 1.095 |
| C12-H42 | 1.091 |
| C13-H43 | 1.093 |
| C13-H44 | 1.094 |
| C14-H45 | 1.099 |
| C15-H46 | 1.092 |
| C15-H47 | 1.096 |
| C17-H48 | 1.083 |
| C18-H49 | 1.081 |
| C19-H50 | 1.081 |
| C20-H51 | 1.083 |
| C22-H52 | 1.093 |
| C22-H53 | 1.096 |
| C23-H54 | 1.098 |
| C24-H55 | 1.097 |
| C24-H56 | 1.094 |

| angle | value (degrees) |
| --- | --- |
| N1-C2-C3 | 112.4 |
| C2-C3-C4 | 109.6 |
| C2-C3-C12 | 109.2 |
| C2-C3-C24 | 108.0 |
| C4-C3-C12 | 109.7 |
| C4-C3-C24 | 111.9 |
| C12-C3-C24 | 108.4 |
| C3-C4-C5 | 115.2 |
| C4-C5-C6 | 110.6 |
| C5-C6-C7 | 118.3 |
| C5-C6-C9 | 125.7 |
| C5-C6-N11 | 113.7 |
| C7-C6-C9 | 89.2 |
| C7-C6-N11 | 115.0 |

## NS(=O)(=O)c1cccc2cnccc12

| bond | length (Å) |
| --- | --- |
| N1-S2 | 1.644 |
| S2=O3 | 1.427 |
| S2=O4 | 1.427 |
| S2-C5 | 1.766 |
| C5:C6 | 1.373 |
| C6:C7 | 1.412 |
| C7:C8 | 1.368 |
| C8:C9 | 1.415 |
| C9:C10 | 1.418 |
| C10:N11 | 1.310 |
| N11:C12 | 1.359 |
| C12:C13 | 1.370 |
| C13:C14 | 1.415 |
| C14:C5 | 1.426 |
| C14:C9 | 1.415 |
| N1-H15 | 1.010 |
| N1-H16 | 1.010 |
| C6-H17 | 1.080 |
| C7-H18 | 1.080 |
| C8-H19 | 1.082 |
| C10-H20 | 1.085 |
| C12-H21 | 1.081 |
| C13-H22 | 1.078 |

| angle | value (degrees) |
| --- | --- |
| N1-S2-O3 | 109.1 |
| N1-S2-O4 | 106.0 |
| N1-S2-C5 | 102.7 |
| O3-S2-O4 | 121.4 |
| O3-S2-C5 | 107.1 |
| O4-S2-C5 | 109.1 |
| S2-C5-C6 | 117.2 |
| S2-C5-C14 | 121.8 |
| C6-C5-C14 | 121.1 |
| C5-C6-C7 | 120.7 |
| C6-C7-C8 | 119.8 |
| C7-C8-C9 | 120.4 |
| C8-C9-C10 | 121.1 |
| C8-C9-C14 | 120.7 |